One bond to hydrogen stretched or pressed: calculated positions (pm) and forces (nN, ±0.014); atoms in the order of the SMILES, hydrogens last

| molecule | bond | relaxed length (pm) | length (pm) | force on H, away from its neighbour (nN) | energy above the relaxed shape (zJ) |
| --- | --- | --- | --- | --- | --- |
| C=CC/C=N\CC=O | C1–H9 | 108.1 | 95.1 | 10.780 | 62 |

**C=CC/C=N\CC=O**

17
positions, forces
C -209.8 182.6 -117.6 9.911 1.163 3.081
C -136.3 78.2 -79.7 0.211 0.228 0.037
C 6.0 89.1 -32.8 -0.051 -0.093 -0.019
C 15.8 54.6 113.5 0.034 -0.037 0.043
N 84.6 -35.2 171.6 -0.042 0.031 -0.002
C 166.2 -124.1 92.2 0.003 -0.007 -0.006
C 87.8 -227.3 14.6 0.112 -0.021 0.020
O -30.2 -221.1 -8.4 -0.105 0.003 -0.023
H -300.0 171.6 -145.7 -10.226 -1.241 -3.177
H -169.2 282.9 -118.4 0.150 -0.032 0.057
H -178.5 -21.4 -79.2 -0.036 -0.057 0.002
H 70.0 24.7 -92.9 0.024 0.001 0.009
H 39.9 192.2 -45.6 0.008 0.033 -0.003
H -45.6 116.6 178.7 0.010 0.006 -0.011
H 234.5 -177.9 158.0 -0.001 -0.006 -0.002
H 229.1 -72.2 18.8 0.011 0.009 -0.011
H 148.5 -311.6 -23.1 -0.010 0.020 0.006